**Isomers, computed (gas phase, 298.15 K)**

C8H6ClF (±0.8 kJ/mol):

isomer: ΔH relative to the lowest isomer listed (kJ/mol)
- Fc1cccc(/C=C\Cl)c1: 4.4
- Fc1cccc(/C=C/Cl)c1: 0.0

C8H10O4 (±0.9 kJ/mol):

- C=CO[C@@H](/C=C\C=O)C(=O)OC: 10.4
- C=CO[C@@H](/C=C/C=O)C(=O)OC: 0.0

C11H14OS2 (±1 kJ/mol):

- C[S@@](=O)[C@H]1C=CCC[C@H]1c1cccs1: 9.5
- C[S@@](=O)[C@@H]1C=CCC[C@@H]1c1cccs1: 4.6
- C[S@@](=O)[C@@H]1C=CCC[C@H]1c1cccs1: 1.9
- C[S@@](=O)[C@H]1C=CCC[C@@H]1c1cccs1: 0.0

C10H16O (±0.9 kJ/mol):

- CC(C)C1=CCC[C@@H]1[C@@H]1CO1: 2.8
- CC(C)C1=CCC[C@@H]1[C@H]1CO1: 0.0

C6H13N3 (±1.7 kJ/mol):

- CC(C)CCCN=[N+]=[N-]: 123.4
- C=C[C@@H](CN)N/C=C\N: 103.6
- N#CCCC(CN)CN: 0.0

C4H5F2NO (±0.8 kJ/mol):

- CC(=O)/N=C\C(F)F: 7.9
- CC(=O)/N=C/C(F)F: 0.0